**Computed dissociation curves (isolated molecules, molecules kept rigid in the shapes that they have in contact, zero with the same shapes far apart, ±0.1 kcal/mol)**

NC[C@@H]1CCN1 and acetamide (CC(N)=O), N···H:

| distance (Å) | energy (kcal/mol) |
| --- | --- |
| 1.60 | -4.9 |
| 1.80 | -9.5 |
| 2.00 | -10.6 |
| 2.20 | -10.0 |
| 2.40 | -8.8 |
| 2.70 | -6.7 |
| 3.00 | -5.0 |
| 3.50 | -2.9 |
| 4.00 | -1.7 |
| 5.00 | -0.7 |
| 6.00 | -0.3 |
| 8.00 | -0.1 |

acetylene (C#C) and benzene (c1ccccc1), C···C:

| distance (Å) | energy (kcal/mol) |
| --- | --- |
| 3.39 | -1.5 |
| 3.59 | -2.5 |
| 3.79 | -2.7 |
| 3.99 | -2.6 |
| 4.19 | -2.3 |
| 4.49 | -1.9 |
| 4.79 | -1.5 |
| 5.29 | -1.0 |
| 5.79 | -0.6 |
| 6.79 | -0.3 |
| 7.79 | -0.1 |
| 9.79 | 0.0 |